Calculated isomers (gas phase, 298.15 K):

C5H7Br (±0.013 eV)

| isomer | enthalpy above the lowest of these (eV) |
| --- | --- |
| C/C=C/C=C\Br | 0.000 |
| CCC#CCBr | 0.686 |

C11H12N2OS (±0.03 eV)

| isomer | enthalpy above the lowest of these (eV) |
| --- | --- |
| CC(=O)NCSCc1ccc(C#N)cc1 | 0.000 |
| CSCN(C=O)Cc1ccc(C#N)cc1 | 0.475 |
| N#C[C@H]1c2cc(SCO)ccc2[C@@H]1CN | 1.863 |

C11H9F3O2S (±0.012 eV)

| isomer | enthalpy above the lowest of these (eV) |
| --- | --- |
| O=C(S)/C=C/[C@H](O)c1ccc(C(F)(F)F)cc1 | 0.000 |
| O=C(S)/C=C\[C@H](O)c1ccc(C(F)(F)F)cc1 | 0.019 |

C16H29N3O2 (±0.013 eV)

| isomer | enthalpy above the lowest of these (eV) |
| --- | --- |
| CC(=O)N[C@H]1C[C@H](NC(=O)N2CCCCC2)CCC[C@@H]1C | 0.000 |
| CC(=O)N[C@H]1C[C@H](NC(=O)N2CCCCC2)CCC[C@H]1C | 0.102 |
| CC(=O)N[C@H]1C[C@@H](NC(=O)N2CCCCC2)CCC[C@H]1C | 0.105 |
| CC(=O)N[C@H]1C[C@@H](NC(=O)N2CCCCC2)CCC[C@@H]1C | 0.304 |

C6H9NO4 (±0.009 eV)

| isomer | enthalpy above the lowest of these (eV) |
| --- | --- |
| NC[C@H]1C(=O)OC[C@@H]1C(=O)O | 0.000 |
| NC[C@H]1C(=O)OC[C@H]1C(=O)O | 0.112 |

C13H14N2S (±0.011 eV)

| isomer | enthalpy above the lowest of these (eV) |
| --- | --- |
| N#C[C@H]1N[C@H](/C=C/c2ccccc2)CCS1 | 0.000 |
| N#C[C@H]1N[C@@H](/C=C/c2ccccc2)CCS1 | 0.041 |
| N#C[C@H]1N[C@@H](/C=C\c2ccccc2)CCS1 | 0.099 |
| N#C[C@H]1N[C@H](/C=C\c2ccccc2)CCS1 | 0.111 |